Computed enthalpies of homolysis (isolated molecules, 298.15 K, machine-learned potential, ±2 kJ/mol)

CC(=O)Nc1oc(C=O)cc1Br:

| bond | radicals formed | enthalpy of homolysis (kJ/mol) |
| --- | --- | --- |
| C-N | acetyl radical, C[C]=O + [NH]c1oc(C=O)cc1Br | 288.6 |
| N-H | CC(=O)[N]c1oc(C=O)cc1Br + hydrogen atom, [H] | 355.6 |
| C-Br | CC(=O)Nc1[c]cc(C=O)o1 + bromine atom, [Br] | 356.6 |
| C-C | methyl radical, [CH3] + O=[C]Nc1oc(C=O)cc1Br | 376.5 |
| C-H | CC(=O)Nc1oc([C]=O)cc1Br + hydrogen atom, [H] | 380.7 |
| C-H | [CH2]C(=O)Nc1oc(C=O)cc1Br + hydrogen atom, [H] | 411.1 |
| C-C | CC(=O)Nc1o[c]cc1Br + formyl radical, [CH]=O | 438.5 |
| C-N | CC([NH])=O + O=Cc1cc(Br)[c]o1 | 494.2 |
| C-H | CC(=O)Nc1oc(C=O)[c]c1Br + hydrogen atom, [H] | 508.3 |

CC(=O)Nc1oc(Cc2ccccc2)cc1Cl:

| bond | radicals formed | enthalpy of homolysis (kJ/mol) |
| --- | --- | --- |
| C-N | acetyl radical, C[C]=O + [NH]c1oc(Cc2ccccc2)cc1Cl | 289.1 |
| C-H | CC(=O)Nc1oc([CH]c2ccccc2)cc1Cl + hydrogen atom, [H] | 335.9 |
| N-H | CC(=O)[N]c1oc(Cc2ccccc2)cc1Cl + hydrogen atom, [H] | 353.1 |
| C-C | [CH2]c1cc(Cl)c(NC(C)=O)o1 + phenyl radical, [c]1ccccc1 | 369.2 |
| C-C | methyl radical, [CH3] + O=[C]Nc1oc(Cc2ccccc2)cc1Cl | 380.2 |
| C-H | [CH2]C(=O)Nc1oc(Cc2ccccc2)cc1Cl + hydrogen atom, [H] | 414.9 |
| C-C | CC(=O)Nc1o[c]cc1Cl + benzyl radical, [CH2]c1ccccc1 | 420.0 |
| C-Cl | CC(=O)Nc1[c]cc(Cc2ccccc2)o1 + chlorine atom, [Cl] | 426.0 |
| C-H | CC(=O)Nc1oc(Cc2c[c]ccc2)cc1Cl + hydrogen atom, [H] | 471.9 |
| C-H | CC(=O)Nc1oc(Cc2[c]cccc2)cc1Cl + hydrogen atom, [H] | 472.3 |
| C-H | CC(=O)Nc1oc(Cc2cc[c]cc2)cc1Cl + hydrogen atom, [H] | 472.9 |
| C-N | CC([NH])=O + Clc1[c]oc(Cc2ccccc2)c1 | 496.6 |
| C-H | CC(=O)Nc1oc(Cc2ccccc2)[c]c1Cl + hydrogen atom, [H] | 507.9 |

CC(=O)Nc1oc(O)cc1N(C)C:

| bond | radicals formed | enthalpy of homolysis (kJ/mol) |
| --- | --- | --- |
| O-H | CC(=O)Nc1oc([O])cc1N(C)C + hydrogen atom, [H] | 261.8 |
| C-N | acetyl radical, C[C]=O + CN(C)c1cc(O)oc1[NH] | 267.1 |
| C-N | C[N]c1cc(O)oc1NC(C)=O + methyl radical, [CH3] | 270.3 |
| N-H | CC(=O)[N]c1oc(O)cc1N(C)C + hydrogen atom, [H] | 321.0 |
| C-C | methyl radical, [CH3] + CN(C)c1cc(O)oc1N[C]=O | 379.8 |
| C-H | [CH2]N(C)c1cc(O)oc1NC(C)=O + hydrogen atom, [H] | 385.9 |
| C-H | [CH2]C(=O)Nc1oc(O)cc1N(C)C + hydrogen atom, [H] | 413.7 |
| C-N | CC(=O)Nc1[c]cc(O)o1 + C[N]C | 423.3 |
| C-N | CC([NH])=O + CN(C)c1[c]oc(O)c1 | 452.0 |
| C-O | CC(=O)Nc1o[c]cc1N(C)C + hydroxyl radical, [OH] | 492.4 |
| C-H | CC(=O)Nc1oc(O)[c]c1N(C)C + hydrogen atom, [H] | 499.6 |